Electron affinities of radicals (calculated, gas phase, 298.15 K, machine-learned potential, ±2 kJ/mol):

radical: anion | electron affinity (kJ/mol)
[NH]CCOC(=O)NCF: [NH-]CCOC(=O)NCF | 98
NCCOC(=O)[N]CF: NCCOC(=O)[N-]CF | 302
CC[N]C(=O)c1cccc(C2CC2)c1: CC[N-]C(=O)c1cccc(C2CC2)c1 | 278
[NH]S(=O)(=O)c1nnsn1: [NH-]S(=O)(=O)c1nnsn1 | 385
CS[CH]C(=O)NCC(C)C: CS[CH-]C(=O)NCC(C)C | 168
CSCC(=O)[N]CC(C)C: CSCC(=O)[N-]CC(C)C | 279
CC(C)(C)C1CCCC([O])N1: CC(C)(C)C1CCCC([O-])N1 | 212
CC(C)(C)C1CCCC(O)[N]1: CC(C)(C)C1CCCC(O)[N-]1 | 129
C=CCOC(=O)[CH]OC(F)(F)F: C=CCOC(=O)[CH-]OC(F)(F)F | 210